# Computed tautomers (gas phase, 298.15 K, from a machine-learned potential, ±0.4 kcal/mol)

tautomer A: tautomer B; ΔH (A to B) (kcal/mol); ΔG (A to B) (kcal/mol)
COC1CC(O)OC1=O: COC1=C(O)OC(O)C1; 27.8; 26.7